Tautomers, computed (isolated molecules, 298.15 K, machine-learned potential, ±0.016 eV)

tautomer A: tautomer B | ΔH (A to B) (eV) | ΔG (A to B) (eV)
COCC(C)C(N)=O: COCC(C)=C(N)O | 0.946 | 0.940
COCC(C)C(N)=O: COCC(C)C(=N)O | 0.528 | 0.547
O=C(C=CO)CBr: O=CC=C(O)CBr | 0.036 | 0.042
O=C(C=CO)CBr: O=CCC(O)=CBr | 0.488 | 0.448
O=C(C=CO)CBr: OC=CC(O)=CBr | 0.541 | 0.543
O=C(C=CO)CBr: O=CCC(=O)CBr | 0.173 | 0.130
NCc1cc(N)oc1O: N=C1CC(CN)C(=O)O1 | -0.919 | -0.912
NCc1cc(N)oc1O: NCC1C=C(N)OC1=O | -0.540 | -0.542
NCc1cc(N)oc1O: N=C1CC(CN)=C(O)O1 | -0.074 | -0.053
CC(=O)CC=CC(N)=O: C=C(O)CC=CC(=N)O | 1.005 | 1.084
CC(=O)CC=CC(N)=O: C=C(O)C=CCC(=N)O | 0.888 | 0.966
CC(=O)CC=CC(N)=O: CC(=O)C=CCC(N)=O | -0.085 | -0.008
CC(=O)CC=CC(N)=O: CC(O)=CC=CC(=N)O | 0.656 | 0.730
O=Cc1cc(S)n[nH]1: O=CC1=NNC(=S)C1 | 0.391 | 0.407
O=Cc1cc(S)n[nH]1: O=Cc1cc(S)[nH]n1 | 0.009 | 0.011
O=Cc1cc(S)n[nH]1: O=CC1=NN=C(S)C1 | 0.798 | 0.803
O=Cc1cc(S)n[nH]1: O=Cc1cc(=S)[nH][nH]1 | 0.607 | 0.634
CC(C)OC(=O)CF: CC(C)OC(O)=CF | 1.142 | 1.152